Calculated isomers (isolated molecules, 298.15 K)

**C6H12O4 (±1.9 kJ/mol)**

isomer: ΔH relative to the lowest isomer listed (kJ/mol)
- CC(C)CC(O)(O)C(=O)O: 0
- O=C(O)C(CCO)CCO: 44
- C[C@@H](CCO)OC(=O)CO: 57
- CC(=O)O[C@@H](CO)CCO: 62
- COC(CO)(OC)[C@@H]1CO1: 288
- COO[C@@H](C)CC(=O)OC: 328

**C6H14N2O3 (±2 kJ/mol)**

- N[C@@H](CCO)C(=O)NCCO: 0
- N[C@@H](CO)C(=O)NCCCO: 6
- CN(C)COC(=O)NCCO: 23
- CO[C@@H](N)C(=O)NCCCO: 26
- COCNC(=O)[C@@H](N)CCO: 41
- COCCNC(=O)[C@@H](N)CO: 44
- COC[C@@H](N)C(=O)NCCO: 48
- CN(C)COC(=O)[C@@H](N)CO: 54
- COCNC(=O)OCN(C)C: 58
- CC(=O)NCOCOCCN: 60
- COCOC(=O)NCN(C)C: 65
- CO[C@@H](N)C(=O)OCN(C)C: 94

**C6H8F3NO2 (±0.9 kJ/mol)**

- CC(=O)C/C=N/COC(F)(F)F: 0
- CC(=O)C/C=N\COC(F)(F)F: 14